Conformers (computed, gas phase, atoms numbered as in the SMILES, hydrogens last, ±0.4 kJ/mol)

C[Si](C)(CS)[C@]1(/C=N/O)CC[C@@H]2SCC[C@H]2C1

conformer	shape	relative energy (kJ/mol)
1	C1-Si2-C4-S5 -175°; Si2-C4-S5-H26 -177°; C1-Si2-C6-C7 72°; Si2-C6-C7-N8 -95°; C7-N8-O9-H28 177°	0.0
2	C1-Si2-C4-S5 65°; Si2-C4-S5-H26 58°; C1-Si2-C6-C7 178°; Si2-C6-C7-N8 -98°; C7-N8-O9-H28 178°	0.3
3	C1-Si2-C4-S5 -63°; Si2-C4-S5-H26 -55°; C1-Si2-C6-C7 176°; Si2-C6-C7-N8 -98°; C7-N8-O9-H28 177°	0.9
4	C1-Si2-C4-S5 57°; Si2-C4-S5-H26 175°; C1-Si2-C6-C7 176°; Si2-C6-C7-N8 -99°; C7-N8-O9-H28 178°	1.0
5	C1-Si2-C4-S5 -61°; Si2-C4-S5-H26 57°; C1-Si2-C6-C7 52°; Si2-C6-C7-N8 99°; C7-N8-O9-H28 -178°	2.1

C[Si](C)(CS)[C@]1(/C=N\O)CC[C@@H]2SCC[C@H]2C1

conformer	shape	relative energy (kJ/mol)
1	C1-Si2-C4-S5 -171°; Si2-C4-S5-H26 -179°; C1-Si2-C6-C7 158°; Si2-C6-C7-N8 -84°; C7-N8-O9-H28 180°; Si2 on C6 axial; C7 on C6 equatorial; S13 on C12 equatorial; C15 on C16 equatorial	0.0
2	C1-Si2-C4-S5 55°; Si2-C4-S5-H26 -58°; C1-Si2-C6-C7 -70°; Si2-C6-C7-N8 -88°; C7-N8-O9-H28 180°; Si2 on C6 axial; C7 on C6 equatorial; S13 on C12 equatorial; C15 on C16 equatorial	2.2
3	C1-Si2-C4-S5 57°; Si2-C4-S5-H26 -57°; C1-Si2-C6-C7 64°; Si2-C6-C7-N8 -88°; C7-N8-O9-H28 -179°; Si2 on C6 axial; C7 on C6 equatorial; S13 on C12 equatorial; C15 on C16 equatorial	3.2
4	C1-Si2-C4-S5 -63°; Si2-C4-S5-H26 -59°; C1-Si2-C6-C7 -64°; Si2-C6-C7-N8 -83°; C7-N8-O9-H28 -179°	6.7
5	C1-Si2-C4-S5 -64°; Si2-C4-S5-H26 177°; C1-Si2-C6-C7 -63°; Si2-C6-C7-N8 -84°; C7-N8-O9-H28 -179°	7.8

CO[C@H](Br)CCc1ccncc1

conformer	shape	relative energy (kJ/mol)
1	C1-O2-C3-Br4 -72°; O2-C3-C5-C6 -59°; C3-C5-C6-C7 -56°; C5-C6-C7-C8 -73°	0.0
2	C1-O2-C3-Br4 -71°; O2-C3-C5-C6 -176°; C3-C5-C6-C7 58°; C5-C6-C7-C8 74°	0.1
3	C1-O2-C3-Br4 -70°; O2-C3-C5-C6 55°; C3-C5-C6-C7 179°; C5-C6-C7-C8 -81°	2.6
4	C1-O2-C3-Br4 -70°; O2-C3-C5-C6 54°; C3-C5-C6-C7 -180°; C5-C6-C7-C8 -91°	2.7
5	C1-O2-C3-Br4 -70°; O2-C3-C5-C6 -176°; C3-C5-C6-C7 175°; C5-C6-C7-C8 88°	4.9

C[C@H](c1cc(O)c([Si](C)(C)CN)c(/C=N/O)c1)[C@H]1NCCCO1

conformer	shape	relative energy (kJ/mol)
1	C1-C2-C3-C4 -20°; C4-C5-O6-H29 -173°; C5-C7-Si8-C9 -97°; C7-Si8-C11-N12 -74°; Si8-C11-N12-H38 180°; C2 on C18 equatorial; hydrogen bond O6-H···N12 1.72 Å	0.0
2	C1-C2-C3-C4 151°; C4-C5-O6-H29 0°; C5-C7-Si8-C9 -31°; C7-Si8-C11-N12 -171°; Si8-C11-N12-H38 -179°; C2 on C18 equatorial	11.1
3	C1-C2-C3-C4 -60°; C4-C5-O6-H29 1°; C5-C7-Si8-C9 179°; C7-Si8-C11-N12 -170°; Si8-C11-N12-H38 -175°; C2 on C18 equatorial	14.1
4	C1-C2-C3-C4 -57°; C4-C5-O6-H29 154°; C5-C7-Si8-C9 -173°; C7-Si8-C11-N12 -71°; Si8-C11-N12-H38 -73°; hydrogen bond O6-H···N12 1.76 Å	14.3
5	C1-C2-C3-C4 -55°; C4-C5-O6-H29 -155°; C5-C7-Si8-C9 159°; C7-Si8-C11-N12 68°; Si8-C11-N12-H38 79°; hydrogen bond O6-H···N12 1.80 Å	16.6

CO[C@](N)(c1ccncc1)[C@H]1[C@H](N)c2ncnnc2[C@H]1Br

conformer	shape	relative energy (kJ/mol)
1	C1-O2-C3-N4 50°; O2-C3-N4-H25 57°; O2-C3-C5-C6 -18°; O2-C3-C11-C12 -51°; C11-C12-N13-H33 -67°; hydrogen bond N4-H···N13 2.20 Å	0.0
2	C1-O2-C3-N4 54°; O2-C3-N4-H25 50°; O2-C3-C5-C6 146°; O2-C3-C11-C12 -167°; C11-C12-N13-H33 -178°	3.1
3	C1-O2-C3-N4 59°; O2-C3-N4-H25 63°; O2-C3-C5-C6 -50°; O2-C3-C11-C12 -161°; C11-C12-N13-H33 -172°	10.8
4	C1-O2-C3-N4 62°; O2-C3-N4-H25 48°; O2-C3-C5-C6 -41°; O2-C3-C11-C12 72°; C11-C12-N13-H33 -29°	11.6

CO[C@](N)(c1ccncc1)[C@H]1[C@@H](Br)c2nncnc2[C@H]1N

conformer	shape	relative energy (kJ/mol)
1	C1-O2-C3-N4 53°; O2-C3-N4-H25 57°; O2-C3-C5-C6 -33°; O2-C3-C11-C12 164°; C19-C20-N21-H35 50°; hydrogen bond N4-H···N21 2.13 Å	0.0
2	C1-O2-C3-N4 51°; O2-C3-N4-H25 -142°; O2-C3-C5-C6 -24°; O2-C3-C11-C12 177°; C19-C20-N21-H35 -166°; hydrogen bond N4-H···N21 2.20 Å	10.2
3	C1-O2-C3-N4 53°; O2-C3-N4-H25 46°; O2-C3-C5-C6 152°; O2-C3-C11-C12 -77°; C19-C20-N21-H35 -42°	10.3
4	C1-O2-C3-N4 56°; O2-C3-N4-H25 66°; O2-C3-C5-C6 -33°; O2-C3-C11-C12 176°; C19-C20-N21-H35 -154°; hydrogen bond N4-H···N21 2.17 Å	12.5
5	C1-O2-C3-N4 49°; O2-C3-N4-H25 49°; O2-C3-C5-C6 -24°; O2-C3-C11-C12 -82°; C19-C20-N21-H35 159°; hydrogen bond N21-H···O2 2.04 Å	13.9